Bond lengths and angles (calculated, gas phase, atoms numbered as in the SMILES, hydrogens last)

**NCN(/C(=N/CSc1nnns1)[C@@H]1CCC[C@H]1O)c1nc[nH]n1**

bond     length (Å)
N1-C2    1.449
C2-N3    1.464
N3-C4    1.406
C4=N5    1.280
N5-C6    1.437
C6-S7    1.821
S7-C8    1.726
C8:N9    1.318
N9:N10   1.358
N10:N11  1.271
N11:S12  1.688
C4-C13   1.508
C13-C14  1.529
C14-C15  1.531
C15-C16  1.538
C16-C17  1.535
C17-O18  1.409
N3-C19   1.391
C19:N20  1.362
N20:C21  1.316
C21:N22  1.341
N22:N23  1.356
S12:C8   1.705
C17-C13  1.554
N23:C19  1.321

angle      value (degrees)
N1-C2-N3   111.7
C2-N3-C4   117.0
C2-N3-C19  114.0
C4-N3-C19  118.1
N3-C4-N5   116.6
N3-C4-C13  116.7
N5-C4-C13  125.9
C4-N5-C6   120.1
N5-C6-S7   109.8
C6-S7-C8   100.4
S7-C8-N9   126.5
S7-C8-S12  122.5
N9-C8-S12  111.0
C8-N9-N10  111.4

**NCN(/C(=N\CSc1nnns1)[C@@H]1CCC[C@@H]1O)c1nc[nH]n1**

bond     length (Å)
N1-C2    1.428
C2-N3    1.489
N3-C4    1.409
C4=N5    1.281
N5-C6    1.436
C6-S7    1.823
S7-C8    1.727
C8:N9    1.319
N9:N10   1.358
N10:N11  1.271
N11:S12  1.691
C4-C13   1.500
C13-C14  1.543
C14-C15  1.547
C15-C16  1.539
C16-C17  1.518
C17-O18  1.416
N3-C19   1.379
C19:N20  1.363
N20:C21  1.318
C21:N22  1.337
N22:N23  1.358
S12:C8   1.705
C17-C13  1.531
N23:C19  1.327

angle      value (degrees)
N1-C2-N3   117.1
C2-N3-C4   118.8
C2-N3-C19  115.6
C4-N3-C19  121.3
N3-C4-N5   121.9
N3-C4-C13  118.1
N5-C4-C13  119.9
C4-N5-C6   118.0
N5-C6-S7   105.9
C6-S7-C8   97.4
S7-C8-N9   124.5
S7-C8-S12  124.0
N9-C8-S12  111.5
C8-N9-N10  111.0